Computed enthalpies of isomers (isolated molecules, 298.15 K):

**C9H16N2O2 (±0.01 eV)**

| isomer | ΔH relative to the lowest isomer listed (eV) |
| --- | --- |
| CO/C(CNC(C)=O)=N/CC1CC1 | 0.000 |
| CO/C(CNC(C)=O)=N\CC1CC1 | 0.101 |

**C9H10F2O3S (±0.03 eV)**

| isomer | ΔH relative to the lowest isomer listed (eV) |
| --- | --- |
| COc1cc(C(F)F)ccc1S(C)(=O)=O | 0.000 |
| O=S(=O)(c1ccoc1)[C@@H]1C[C@H](C(F)F)C1 | 0.942 |

**C5H7BrO5 (±0.02 eV)**

| isomer | ΔH relative to the lowest isomer listed (eV) |
| --- | --- |
| COC(=O)COC(=O)OCBr | 0.000 |
| COC(=O)COC(=O)[C@H](O)Br | 0.025 |

**C10H13NO2S (±0.03 eV)**

| isomer | ΔH relative to the lowest isomer listed (eV) |
| --- | --- |
| COC(=O)CNc1cccc(SC)c1 | 0.000 |
| C=CCNc1cccc(S(C)(=O)=O)c1 | 1.036 |

**C8H11F3O2S (±0.01 eV)**

| isomer | ΔH relative to the lowest isomer listed (eV) |
| --- | --- |
| C=C[C@H](OC(F)(F)F)S/C=C\CCO | 0.000 |
| C=C[C@H](OC(F)(F)F)S/C=C/CCO | 0.006 |

**C8H7ClN2O3 (±0.03 eV)**

| isomer | ΔH relative to the lowest isomer listed (eV) |
| --- | --- |
| CC(=O)Nc1cc(Cl)ccc1[N+](=O)[O-] | 0.000 |
| O=C(NCCl)c1cccc([N+](=O)[O-])c1 | 0.127 |
| O=[N+]([O-])C/C(=N\O)c1ccc(Cl)cc1 | 2.080 |

**C4H10N3P (±0.016 eV)**

| isomer | ΔH relative to the lowest isomer listed (eV) |
| --- | --- |
| CP(C)N1CCN=N1 | 0.000 |
| CP(C)[C@H]1CN=NN1 | 0.281 |
| CP(C)CCN=[N+]=[N-] | 0.455 |

**C17H18N2S (±0.013 eV)**

| isomer | ΔH relative to the lowest isomer listed (eV) |
| --- | --- |
| C(=N\c1cncc2ccccc12)/[C@H]1CS[C@H]2CC[C@H]2C1 | 0.000 |
| C(=N/c1cncc2ccccc12)/[C@H]1CS[C@@H]2CC[C@@H]2C1 | 0.136 |
| C(=N/c1cncc2ccccc12)/[C@H]1CS[C@H]2CC[C@H]2C1 | 0.187 |
| C(=N/c1cncc2ccccc12)/[C@H]1CS[C@@H]2CC[C@H]2C1 | 0.306 |